**Isomers of C6H4F3NO3 (computed, gas phase, 298.15 K, from a machine-learned potential, ±1 kJ/mol)**

| isomer | enthalpy above the lowest of these (kJ/mol) |
| --- | --- |
| N#C[C@H](O)/C=C/C(=O)OC(F)(F)F | 0.0 |
| N#C[C@H](O)/C=C\C(=O)OC(F)(F)F | 4.1 |